Tautomeric equilibria (calculated, isolated molecules, 298.15 K, ±0.014 eV)

| tautomer A | tautomer B | ΔH (A to B) (eV) | ΔG (A to B) (eV) |
| --- | --- | --- | --- |
| CN(C)C1=C(c2ccccc2)OC(=O)C1 | CN(C)c1cc(O)oc1-c1ccccc1 | 0.447 | 0.446 |
| CC(=CO)CC1CC1 | CC(C=O)CC1CC1 | -0.327 | -0.317 |
| CC(=O)C=C(N)O | CC(=O)CC(=N)O | 0.388 | 0.382 |
| CC(O)=CC(=N)O | CC(=O)CC(=N)O | -0.012 | -0.049 |
| CC(=O)CC(N)=O | CC(=O)CC(=N)O | 0.547 | 0.566 |
| C=C(O)C=C(N)O | CC(=O)CC(=N)O | -0.666 | -0.681 |
| C=C(O)Oc1nccc([N+](=O)[O-])n1 | CC(=O)Oc1nccc([N+](=O)[O-])n1 | -0.912 | -0.955 |